# Isomers (computed, gas phase, 298.15 K)

## C9H11ClO2 (±0.2 kcal/mol)

isomer: ΔH relative to the lowest isomer listed (kcal/mol)
- O=C(O)C/C=C/C=C/C=C/CCl: 0.0
- O=C(O)C/C=C/C=C/C=C\CCl: 1.5
- O=C(O)C/C=C/C=C\C=C/CCl: 3.1
- O=C(O)C/C=C/C=C\C=C\CCl: 1.6

## C12H16F3N3O4 (±0.9 kcal/mol)

- CCOc1c(O)n[nH]c1C(=O)N[C@@H]1CC[C@@H](OC(F)(F)F)C1: 0.0
- N[C@@H](NC(=O)[C@H]1CCCCCO1)c1cc(OC(F)(F)F)on1: 27.7

## C12H15NOS (±0.2 kcal/mol)

- C=C[C@@H](S/C=C/CO)c1ccc(N)cc1: 0.7
- C=C[C@@H](S/C=C\CO)c1ccc(N)cc1: 0.0

## C14H15N7OS (±1 kcal/mol)

- O=C(Nc1nnn[nH]1)N(C#C[C@@H]1CNCSC1)c1ccccc1: 21.6
- CN(C)Cc1ncc2ccc(CC(=O)c3nnn[nH]3)c(S)c2n1: 0.0
- CCc1cc(NCC(=O)c2nnsn2)c(NN)c2ncccc12: 5.5